Conformers, calculated (isolated molecules, atoms numbered as in the SMILES, hydrogens last, ±0.4 kJ/mol)

C=C(C)C(=O)/C=C\[C@H](O)C(=C)C

| conformer | shape | ΔE (kJ/mol) |
| --- | --- | --- |
| 1 | C1-C2-C4-O5 -169°; C2-C4-C6-C7 -152°; C6-C7-C8-O9 -79°; C7-C8-O9-H21 68°; C7-C8-C10-C11 116°; hydrogen bond O9-H···O5 2.02 Å | 0.0 |
| 2 | C1-C2-C4-O5 -168°; C2-C4-C6-C7 -152°; C6-C7-C8-O9 -80°; C7-C8-O9-H21 69°; C7-C8-C10-C11 -22°; hydrogen bond O9-H···O5 2.04 Å | 3.4 |
| 3 | C1-C2-C4-O5 -165°; C2-C4-C6-C7 -159°; C6-C7-C8-O9 21°; C7-C8-O9-H21 -50°; C7-C8-C10-C11 -104°; hydrogen bond O9-H···O5 1.78 Å | 4.3 |
| 4 | C1-C2-C4-O5 169°; C2-C4-C6-C7 151°; C6-C7-C8-O9 62°; C7-C8-O9-H21 -57°; C7-C8-C10-C11 124°; hydrogen bond O9-H···O5 1.82 Å | 6.0 |
| 5 | C1-C2-C4-O5 -165°; C2-C4-C6-C7 -160°; C6-C7-C8-O9 25°; C7-C8-O9-H21 -60°; C7-C8-C10-C11 17°; hydrogen bond O9-H···O5 1.82 Å | 6.5 |

CN(C)[C@H]1SCC[C@H]2NCC[C@]21S(=O)(=O)N[C@@]1(CN)CCCSC1

| conformer | shape | ΔE (kJ/mol) |
| --- | --- | --- |
| 1 | C1-N2-C4-S5 -46°; C11-C12-S13-O14 180°; C12-S13-N16-C17 171°; S13-N16-C17-C18 157°; N16-C17-C18-N19 52°; hydrogen bond N16-H···N2 1.89 Å | 0.0 |
| 2 | C1-N2-C4-S5 -57°; C11-C12-S13-O14 170°; C12-S13-N16-C17 142°; S13-N16-C17-C18 169°; N16-C17-C18-N19 -57°; hydrogen bond N16-H···N19 2.15 Å | 6.2 |

CN(C)[C@H]1SCC[C@H]2NCC[C@@]21S(=O)(=O)N[C@]1(CN)CCCSC1

| conformer | shape | ΔE (kJ/mol) |
| --- | --- | --- |
| 1 | C1-N2-C4-S5 103°; C11-C12-S13-O14 -177°; C12-S13-N16-C17 166°; S13-N16-C17-C18 51°; N16-C17-C18-N19 53°; hydrogen bond N9-H···O15 2.19 Å; hydrogen bond N16-H···N2 1.99 Å; hydrogen bond N19-H···O14 2.22 Å | 0.0 |
| 2 | C1-N2-C4-S5 175°; C11-C12-S13-O14 31°; C12-S13-N16-C17 -172°; S13-N16-C17-C18 -51°; N16-C17-C18-N19 -60°; N2 on C4 equatorial; N9 on C8 equatorial; C11 on C12 equatorial; S13 on C12 axial; N16 on C17 equatorial; C18 on C17 axial; hydrogen bond N16-H···N2 1.88 Å; hydrogen bond N19-H···O14 2.22 Å | 5.8 |
| 3 | C1-N2-C4-S5 173°; C11-C12-S13-O14 32°; C12-S13-N16-C17 -169°; S13-N16-C17-C18 -160°; N16-C17-C18-N19 63°; N2 on C4 equatorial; N9 on C8 equatorial; C11 on C12 equatorial; S13 on C12 axial; N16 on C17 equatorial; C18 on C17 axial; hydrogen bond N16-H···N2 1.86 Å | 11.5 |
| 4 | C1-N2-C4-S5 76°; C11-C12-S13-O14 -49°; C12-S13-N16-C17 -134°; S13-N16-C17-C18 -171°; N16-C17-C18-N19 55°; hydrogen bond N16-H···N19 2.12 Å | 21.7 |
| 5 | C1-N2-C4-S5 -155°; C11-C12-S13-O14 -16°; C12-S13-N16-C17 166°; S13-N16-C17-C18 71°; N16-C17-C18-N19 -77°; N2 on C4 equatorial; N9 on C8 equatorial; C11 on C12 equatorial; S13 on C12 axial; N16 on C17 equatorial; C18 on C17 axial; hydrogen bond N9-H···O15 2.24 Å; hydrogen bond N19-H···O15 2.17 Å | 21.8 |

CN(C)[C@H]1SCC[C@H]2NCC[C@@]21S(=O)(=O)N[C@@]1(CN)CCCSC1

| conformer | shape | ΔE (kJ/mol) |
| --- | --- | --- |
| 1 | C1-N2-C4-S5 108°; C11-C12-S13-O14 56°; C12-S13-N16-C17 163°; S13-N16-C17-C18 45°; N16-C17-C18-N19 57°; N2 on C4 equatorial; N9 on C8 equatorial; C11 on C12 equatorial; S13 on C12 axial; N16 on C17 axial; C18 on C17 equatorial; hydrogen bond N16-H···N2 2.01 Å; hydrogen bond N19-H···O15 2.19 Å | 0.0 |
| 2 | C1-N2-C4-S5 -69°; C11-C12-S13-O14 -128°; C12-S13-N16-C17 156°; S13-N16-C17-C18 166°; N16-C17-C18-N19 -57°; N2 on C4 equatorial; N9 on C8 equatorial; C11 on C12 equatorial; S13 on C12 axial; N16 on C17 equatorial; C18 on C17 axial; hydrogen bond N16-H···N19 2.22 Å | 7.2 |
| 3 | C1-N2-C4-S5 -43°; C11-C12-S13-O14 -64°; C12-S13-N16-C17 -176°; S13-N16-C17-C18 -165°; N16-C17-C18-N19 -53°; hydrogen bond N9-H···O15 2.16 Å | 9.0 |
| 4 | C1-N2-C4-S5 62°; C11-C12-S13-O14 19°; C12-S13-N16-C17 -165°; S13-N16-C17-C18 -163°; N16-C17-C18-N19 68°; N2 on C4 equatorial; N9 on C8 equatorial; C11 on C12 equatorial; S13 on C12 axial; N16 on C17 equatorial; C18 on C17 axial; hydrogen bond N16-H···N2 1.89 Å | 13.4 |
| 5 | C1-N2-C4-S5 104°; C11-C12-S13-O14 54°; C12-S13-N16-C17 132°; S13-N16-C17-C18 170°; N16-C17-C18-N19 57°; N2 on C4 equatorial; N9 on C8 equatorial; C11 on C12 equatorial; S13 on C12 axial; N16 on C17 equatorial; C18 on C17 axial; hydrogen bond N16-H···N2 2.04 Å | 14.9 |

COC(=O)c1c[nH]c(=O)nc1N

| conformer | shape | ΔE (kJ/mol) |
| --- | --- | --- |
| 1 | C1-O2-C3-O4 0°; O2-C3-C5-C6 1°; N10-C11-N12-H18 179°; hydrogen bond N12-H···O4 1.96 Å | 0.0 |
| 2 | C1-O2-C3-O4 0°; O2-C3-C5-C6 180°; N10-C11-N12-H18 -179° | 10.4 |
| 3 | C1-O2-C3-O4 0°; O2-C3-C5-C6 180°; N10-C11-N12-H18 1° | 15.2 |